House of single atoms of C, H and S, C5H6S5, calculated

Start (Å):
S -2.97 0.13 0.08
H -1.82 -0.10 -0.05
H -0.13 0.08 0.02
C 1.22 -0.06 0.01
C 2.59 -0.01 -0.08
S 3.04 1.05 0.10
S 3.12 2.51 -0.01
H 3.15 4.04 -0.04
H 2.26 5.05 0.10
C 1.05 6.17 0.03
C 0.16 7.18 0.02
H -0.86 6.42 0.04
C -1.85 5.36 -0.05
S -2.97 4.38 -0.02
H -3.12 2.97 -0.10
S -3.08 1.46 0.12

Relaxed: C2H2S2, H2S2, C2H2 and CS
Energy released: 4850 kJ/mol, ±2%

---

Pair of linked rings of single atoms of F and Li, Li12F12

Start (Å):
F (3.49, -0.04, 0.14); Li (2.91, 1.68, 0.00); F (1.58, 2.98, -0.03); Li (-0.06, 3.32, 0.04); F (-1.79, 2.92, 0.04); Li (-2.78, 1.65, 0.02); F (-3.29, 0.17, -0.11); Li (-2.83, -1.68, 0.13); F (-1.78, -2.97, -0.09); Li (0.08, -3.39, 0.09); F (1.54, -2.83, -0.07); Li (2.94, -1.72, 0.01); F (6.95, 0.12, 0.02); Li (6.35, 0.02, 1.74); F (5.08, -0.07, 2.84); Li (3.49, -0.07, 3.33); F (1.73, -0.04, 3.09); Li (0.53, 0.11, 1.62); F (0.19, -0.01, 0.02); Li (0.58, 0.01, -1.67); F (1.72, -0.11, -3.00); Li (3.53, 0.09, -3.32); F (5.15, 0.05, -2.84); Li (6.43, -0.07, -1.71)

Relaxed: Li12F12
Energy released: 383 kJ/mol, ±2%